## Vibrations, computed (isolated molecules, harmonic)

### O=C[C@@H](O)/C=C/C1CC1, C7H10O2

Frequencies (harmonic, cm-1): 39, 70, 103, 122, 181, 267, 323, 361, 408, 462, 464, 567, 760, 787, 817, 825, 848, 864, 928, 989, 999, 1031, 1053, 1084, 1111, 1134, 1140, 1163, 1204, 1230, 1250, 1280, 1328, 1362, 1386, 1412, 1433, 1473, 1516, 1714, 1773, 2979, 2995, 3131, 3148, 3154, 3158, 3166, 3237, 3249, 3721
Zero-point energy: 4.290 eV
Entropy at 298.15 K (vibrations below 60 cm^-1 counted as 60): 403.9 J/(mol K)
Rotational constants (GHz): 4.364, 0.673, 0.647

### O=C[C@@H](O)/C=C/CCO, C6H10O3

Frequencies (harmonic, cm-1): 30, 70, 86, 119, 170, 221, 297, 319, 357, 396, 420, 448, 505, 519, 764, 818, 854, 875, 924, 989, 1005, 1019, 1089, 1105, 1151, 1159, 1210, 1223, 1262, 1292, 1326, 1346, 1377, 1382, 1387, 1429, 1432, 1481, 1520, 1714, 1774, 2980, 2993, 3005, 3041, 3097, 3110, 3128, 3154, 3715, 3805
Zero-point energy: 4.271 eV
Entropy at 298.15 K (vibrations below 60 cm^-1 counted as 60): 416.8 J/(mol K)
Rotational constants (GHz): 3.992, 0.651, 0.588

### O=C[C@@H](S)/C=C/CC(=O)O, C6H8O3S

Frequencies (harmonic, cm-1): 29, 36, 75, 87, 96, 156, 224, 251, 277, 329, 351, 411, 514, 519, 635, 655, 679, 710, 831, 889, 901, 918, 961, 988, 1038, 1113, 1147, 1170, 1214, 1226, 1271, 1302, 1331, 1369, 1409, 1427, 1458, 1729, 1773, 1820, 2694, 2959, 3038, 3073, 3106, 3164, 3170, 3773
Zero-point energy: 3.614 eV
Entropy at 298.15 K (vibrations below 60 cm^-1 counted as 60): 449.8 J/(mol K)
Rotational constants (GHz): 2.296, 0.426, 0.391

### O=C[C@@H](S)/C=C/[N+](=O)[O-], C4H5NO3S

Frequencies (harmonic, cm-1): 39, 80, 85, 123, 143, 236, 262, 294, 353, 382, 527, 652, 679, 752, 778, 870, 894, 924, 981, 987, 1051, 1162, 1218, 1234, 1303, 1346, 1392, 1408, 1595, 1713, 1776, 2692, 2971, 3079, 3208, 3247
Zero-point energy: 2.507 eV
Entropy at 298.15 K (vibrations below 60 cm^-1 counted as 60): 413.5 J/(mol K)
Rotational constants (GHz): 2.392, 0.670, 0.586